Reaction enthalpies from bond strengths (calculated, gas phase, 298.15 K, bond dissociation enthalpies in kJ/mol, machine-learned potential, ±2 kJ/mol):

COCc1ccnnn1 + ClCl → Cl + COCc1cc(Cl)nnn1
Broken: H-C in COCc1ccnnn1 449.8, Cl-Cl in ClCl 242.0
Formed: H-Cl in Cl 431.1, C-Cl in COCc1cc(Cl)nnn1 382.9
ΔH = 691.8 - 814.0 = -122.2 kJ/mol